Reaction thermochemistry (computed, isolated molecules, 298.15 K, ±0.03 eV):

| reaction | type | heat of reaction (eV) |
| --- | --- | --- |
| CN(C)c1cc(S)cc([N+](=O)[O-])c1C(F)(F)F + O → CN(C)c1cc(S)ccc1C(F)(F)F + O[N+](=O)[O-] | reverse of the nitration of the aromatic ring with nitric acid | 0.901 |
| CN(CCl)c1cc(S)ccc1C(F)(F)F + Cl → CN(C)c1cc(S)ccc1C(F)(F)F + ClCl | reverse of the chlorination of a saturated carbon | 1.486 |
| NC(=O)c1cc[nH]c1[N+](=O)[O-] + O → NC(=O)c1cc[nH]c1 + O[N+](=O)[O-] | reverse of the nitration of the aromatic ring with nitric acid | 1.269 |
| CC(C)C(Cl)CN=O + Cl → CC(C)CCN=O + ClCl | reverse of the chlorination of a saturated carbon | 1.286 |
| CC(C)C + CCN=O → CC(C)CCN=O + C | reverse of the exchange of groups with methane | -0.075 |
| NCS(=O)(=O)NCCc1ccccc1 + 2 O → O=[N+]([O-])CS(=O)(=O)NCCc1ccccc1 + 3 [H][H] | reverse of the reduction of the nitro group with hydrogen | 4.818 |
| O=[N+]([O-])C(Cl)S(=O)(=O)NCCc1ccccc1 + Cl → O=[N+]([O-])CS(=O)(=O)NCCc1ccccc1 + ClCl | reverse of the chlorination of a saturated carbon | 0.866 |
| CC(=O)OC(Cl)CN(C)CC(C)(C)C → CC(=O)OC=CN(C)CC(C)(C)C + Cl | reverse of the addition of hydrogen chloride to the C=C bond | 0.554 |
| CC(=O)OC(Br)CN(C)CC(C)(C)C → CC(=O)OC=CN(C)CC(C)(C)C + Br | reverse of the addition of hydrogen bromide to the C=C bond | 0.609 |
| CS(=O)(=O)C1CC(Cl)CCC1c1ccc(C#N)cc1 → CS(=O)(=O)C1C=CCCC1c1ccc(C#N)cc1 + Cl | reverse of the addition of hydrogen chloride to the C=C bond | 0.729 |
| CS(=O)(=O)C1C(c2ccc(C#N)cc2)CCC(Br)C1Br → CS(=O)(=O)C1C=CCCC1c1ccc(C#N)cc1 + BrBr | reverse of the addition of bromine to the C=C bond | 1.060 |
| N#Cc1cccc(NC(=O)C(Cl)CN)c1 + Cl → N#Cc1cccc(NC(=O)CCN)c1 + ClCl | reverse of the chlorination of a saturated carbon | 1.199 |
| N#Cc1cc(NC(=O)CCN)cc([N+](=O)[O-])c1 + O → N#Cc1cccc(NC(=O)CCN)c1 + O[N+](=O)[O-] | reverse of the nitration of the aromatic ring with nitric acid | 1.233 |
| COC(=O)C(Cl)(CCC=O)C[N+](=O)[O-] + Cl → COC(=O)C(CCC=O)C[N+](=O)[O-] + ClCl | reverse of the chlorination of a saturated carbon | 1.039 |
| CO + O=CCCC(C[N+](=O)[O-])C(=O)O → COC(=O)C(CCC=O)C[N+](=O)[O-] + O | reverse of the hydrolysis of the C(=O)-O bond | -0.236 |
| CCCC(Cl)CC + Cl → CCCCCC + ClCl | reverse of the chlorination of a saturated carbon | 1.401 |
| CCCCCCCl + Cl → CCCCCC + ClCl | reverse of the chlorination of a saturated carbon | 1.255 |
| COC(O)(CNC(C)=O)C(=O)CC(=O)O → CC(=O)NCC(=O)C(=O)CC(=O)O + CO | reverse of the addition of methanol to the carbonyl group | 0.693 |
| CC(=O)NCC(O)C(=O)CC(=O)O → CC(=O)NCC(=O)C(=O)CC(=O)O + [H][H] | reverse of the hydrogenation of the C=O bond | 0.981 |
| C[Si](C)(C)CCC(N)=O → C[Si](C)(C)CCC#N + O | reverse of the addition of water to the C≡N bond | 0.728 |
| C#N + CCC[Si](C)(C)C → C[Si](C)(C)CCC#N + C | reverse of the exchange of groups with methane | -0.450 |